Reaction enthalpies from bond strengths, calculated (gas phase, 298.15 K, bond dissociation enthalpies in kcal/mol, ±0.5 kcal/mol)

CC=CC1CO1 + water (O) -> hydroxyoxirane (OC1CO1) + propene (C=CC): ΔH 9.4 kcal/mol
  broken: C-C in CC=CC1CO1 107.5, O-H in water (O) 118.6
  formed: C-O in hydroxyoxirane (OC1CO1) 105.5, C-H in propene (C=CC) 111.2

NCNC(=O)NCCO + water (O) -> NCNC(=O)O + ethanolamine (NCCO): ΔH 3.6 kcal/mol
  broken: C-N in NCNC(=O)NCCO 94.7, O-H in water (O) 118.6
  formed: C-O in NCNC(=O)O 109.4, N-H in ethanolamine (NCCO) 100.3

CC#CCC(O)=NC + ammonia (N) -> methylamine (CN) + C#CCC(O)=NC: ΔH 15.7 kcal/mol
  broken: C-C in CC#CCC(O)=NC 126.2, N-H in ammonia (N) 107.2
  formed: C-N in methylamine (CN) 84.2, C-H in C#CCC(O)=NC 133.5